**Geometry (computed, gas phase, Å, at the energy minimum)**

20
C5H10O4S
C -1.775 1.345 -0.778
H 3.145 -1.077 0.453
O 1.381 0.579 2.630
H -1.768 -0.659 -3.855
O -0.431 1.008 -0.369
H -0.739 -0.811 -2.418
H 1.885 0.890 0.714
H -2.507 -1.010 -2.283
O 1.131 -1.005 0.939
O -1.130 0.991 1.773
C 2.416 -1.590 1.087
H -2.014 2.353 -0.446
H 2.325 -2.624 0.770
H -2.463 0.640 -0.318
S -1.883 1.302 -2.550
H 2.746 -1.549 2.123
H 0.533 0.516 3.086
C 1.129 0.350 1.288
C -1.705 -0.475 -2.786
C -0.276 0.828 0.939

Structure: CO[C@H](O)C(=O)OCSC

18
C5H8O5
C 0.638 -0.338 0.991
O 0.767 -1.496 1.297
H 0.668 1.587 1.921
H -2.137 0.647 2.174
O -1.603 1.687 0.519
O 0.054 -1.158 -1.829
C 0.063 0.680 1.958
H 0.226 -0.790 3.164
H -0.941 0.669 -1.862
O 0.947 0.208 -0.182
O 0.028 0.152 3.250
C -0.637 -0.131 -2.535
H 1.746 -1.581 -0.862
H -1.513 -0.595 -2.975
C -1.355 1.041 1.501
H 1.832 -0.137 -1.946
C 1.220 -0.719 -1.257
H -0.002 0.275 -3.327

Structure: COCOC(=O)[C@H](O)C=O